## Enthalpies of isomers, computed (isolated molecules, 298.15 K)

### C15H24N4OS (±1.3 kJ/mol)

| isomer | ΔH relative to the lowest isomer listed (kJ/mol) |
| --- | --- |
| C[C@@]1(/C=C/[C@H]2CC[C@@H](COc3nc[nH]n3)C2)CNCSC1 | 0 |
| C[C@@]1(/C=C/[C@H]2CC[C@H](COc3nc[nH]n3)C2)CNCSC1 | 2 |
| C[C@@]1(/C=C/[C@@H]2CC[C@H](COc3nc[nH]n3)C2)CNCSC1 | 7 |
| C[C@@]1(/C=C/[C@@H]2CC[C@@H](COc3nc[nH]n3)C2)CNCSC1 | 4 |

### C12H14O3 (±3 kJ/mol)

| isomer | ΔH relative to the lowest isomer listed (kJ/mol) |
| --- | --- |
| C=C[C@@H](CC(C)=O)O/C=C\c1ccco1 | 186 |
| COc1ccc(/C=C/OCC(C)=O)cc1 | 123 |
| Cc1ccc(/C=C/OCCC(=O)O)cc1 | 0 |
| CC(=O)C/C=C\OCOc1ccccc1 | 101 |
| Cc1ccc(CO/C=C/CC(=O)O)cc1 | 14 |
| O=C(O)C/C=C\OCCc1ccccc1 | 16 |
| C=C[C@@H](OC)O/C=C\Oc1ccccc1 | 226 |
| CC(=O)CCO/C=C\Oc1ccccc1 | 130 |
| CC(=O)O/C=C/OCCc1ccccc1 | 63 |
| O=C(O)CCO/C=C/Cc1ccccc1 | 18 |
| C=CO[C@@H](/C=C/Oc1ccccc1)OC | 209 |
| C=C[C@@H](CO)O/C=C\Oc1ccccc1 | 203 |

### C4H7BS (±1.2 kJ/mol)

| isomer | ΔH relative to the lowest isomer listed (kJ/mol) |
| --- | --- |
| C#CBCSC | 46 |
| CC#CBCS | 0 |

### C9H16O2 (±0.9 kJ/mol)

| isomer | ΔH relative to the lowest isomer listed (kJ/mol) |
| --- | --- |
| C1COCO[C@@H]2CCC[C@H]2C1 | 6 |
| C1COCO[C@@H]2CCC[C@@H]2C1 | 0 |

### C5H9N5O3 (±2 kJ/mol)

| isomer | ΔH relative to the lowest isomer listed (kJ/mol) |
| --- | --- |
| CO[C@@H](CO)/C(=N/O)c1nnn[nH]1 | 0 |
| OCCn1cnnc1N(O)/C=N/O | 69 |

### C7H6FNOS (±2 kJ/mol)

| isomer | ΔH relative to the lowest isomer listed (kJ/mol) |
| --- | --- |
| O/N=C/c1ccc(S)c(F)c1 | 0 |
| O/N=C/c1ccc(S)cc1F | 4 |